## Conformers, computed (gas phase, atoms numbered as in the SMILES, hydrogens last, from a machine-learned potential, ±0.4 kJ/mol)

### Cc1ccc([C@@H](O)CC(=O)CC#N)cc1

conformer: shape | relative energy (kJ/mol)
1: C4-C5-C6-O7 -16°; C5-C6-O7-H22 88°; C5-C6-C8-C9 -59°; C6-C8-C9-O10 -69°; C8-C9-C11-C12 41°; hydrogen bond O7-H···O10 2.07 Å | 0.0
2: C4-C5-C6-O7 132°; C5-C6-O7-H22 -53°; C5-C6-C8-C9 180°; C6-C8-C9-O10 -78°; C8-C9-C11-C12 51° | 0.7
3: C4-C5-C6-O7 165°; C5-C6-O7-H22 -172°; C5-C6-C8-C9 178°; C6-C8-C9-O10 3°; C8-C9-C11-C12 42°; hydrogen bond O7-H···O10 2.13 Å | 0.9
4: C4-C5-C6-O7 137°; C5-C6-O7-H22 -55°; C5-C6-C8-C9 58°; C6-C8-C9-O10 74°; C8-C9-C11-C12 -46° | 2.9
5: C4-C5-C6-O7 161°; C5-C6-O7-H22 87°; C5-C6-C8-C9 -59°; C6-C8-C9-O10 -67°; C8-C9-C11-C12 -176°; hydrogen bond O7-H···O10 2.05 Å | 3.4

### O=C(/C=C/CO)c1ccncc1

1: O1-C2-C3-C4 -8°; C3-C4-C5-O6 0°; C4-C5-O6-H17 -180°; O1-C2-C7-C8 -15° | 0.0
2: O1-C2-C3-C4 11°; C3-C4-C5-O6 5°; C4-C5-O6-H17 69°; O1-C2-C7-C8 -163° | 0.4
3: O1-C2-C3-C4 154°; C3-C4-C5-O6 1°; C4-C5-O6-H17 68°; O1-C2-C7-C8 144° | 4.7
4: O1-C2-C3-C4 -9°; C3-C4-C5-O6 -128°; C4-C5-O6-H17 58°; O1-C2-C7-C8 -17° | 4.9
5: O1-C2-C3-C4 -156°; C3-C4-C5-O6 5°; C4-C5-O6-H17 66°; O1-C2-C7-C8 34° | 5.5

### NNc1nnsn1

1: H8-N1-N2-C3 34°; N1-N2-C3-N4 -165° | 0.0
2: H8-N1-N2-C3 35°; N1-N2-C3-N4 21° | 4.4

### O=C1N[C@@H](O)[C@@H]1c1ccco1

1: N3-C4-O5-H14 48°; C4-C6-C7-C8 133° | 0.0
2: N3-C4-O5-H14 50°; C4-C6-C7-C8 -106° | 0.1
3: N3-C4-O5-H14 -167°; C4-C6-C7-C8 -106° | 4.7
4: N3-C4-O5-H14 -157°; C4-C6-C7-C8 133° | 5.9

### O=C1N[C@@H](O)[C@H]1c1ccco1

1: N3-C4-O5-H14 61°; C4-C6-C7-C8 -130° | 0.0
2: N3-C4-O5-H14 66°; C4-C6-C7-C8 86° | 0.9
3: N3-C4-O5-H14 -102°; C4-C6-C7-C8 100° | 17.0